Calculated reaction enthalpies from bond strengths (gas phase, 298.15 K, bond dissociation enthalpies in kcal/mol, from a machine-learned potential, ±0.5 kcal/mol):

N#CCSSCC=O + C -> CSSCC#N + CC=O; broken S-C in N#CCSSCC=O 53.1, C-H in C 104.7; formed S-C in CSSCC#N 61.6, C-H in CC=O 95.3; ΔH 157.8 - 156.9 = 0.9 kcal/mol